Calculated bond strengths (isolated molecules, 298.15 K, from a machine-learned potential, ±2 kJ/mol)

**CC(C)CC(=O)CBr**

| bond | radicals formed | bond dissociation enthalpy (kJ/mol) |
| --- | --- | --- |
| C-H | [CH2]C(C)CC(=O)CBr + hydrogen atom, [H] | 426 |
| C-H | C[C](C)CC(=O)CBr + hydrogen atom, [H] | 406 |
| C-H | CC(C)[CH]C(=O)CBr + hydrogen atom, [H] | 383 |
| C-H | CC(C)CC(=O)[CH]Br + hydrogen atom, [H] | 382 |
| C-C | methyl radical, [CH3] + C[CH]CC(=O)CBr | 372 |
| C-C | [CH2]C(C)C + O=[C]CBr | 351 |
| C-C | isopropyl radical, C[CH]C + [CH2]C(=O)CBr | 345 |
| C-C | CC(C)C[C]=O + [CH2]Br | 340 |
| C-Br | [CH2]C(=O)CC(C)C + bromine atom, [Br] | 263 |

**C=CC1CCC(F)CC1**

| bond | radicals formed | bond dissociation enthalpy (kJ/mol) |
| --- | --- | --- |
| C-F | C=CC1CC[CH]CC1 + fluorine atom, [F] | 483 |
| C-H | [CH]=CC1CCC(F)CC1 + hydrogen atom, [H] | 465 |
| C-H | C=[C]C1CCC(F)CC1 + hydrogen atom, [H] | 452 |
| C-H | C=CC1C[CH]C(F)CC1 + hydrogen atom, [H] | 418 |
| C-C | vinyl radical, [CH]=C + FC1CC[CH]CC1 | 418 |
| C-H | C=CC1[CH]CC(F)CC1 + hydrogen atom, [H] | 416 |
| C-H | C=CC1CC[C](F)CC1 + hydrogen atom, [H] | 412 |
| C-H | C=C[C]1CCC(F)CC1 + hydrogen atom, [H] | 351 |

**C=CCC=CCOC=C**

| bond | radicals formed | bond dissociation enthalpy (kJ/mol) |
| --- | --- | --- |
| C-H | [CH]=COCC=CCC=C + hydrogen atom, [H] | 473 |
| C-H | [CH]=CCC=CCOC=C + hydrogen atom, [H] | 465 |
| C-H | C=CCC=[C]COC=C + hydrogen atom, [H] | 462 |
| C-H | C=[C]OCC=CCC=C + hydrogen atom, [H] | 459 |
| C-H | C=CC[C]=CCOC=C + hydrogen atom, [H] | 455 |
| C-H | C=[C]CC=CCOC=C + hydrogen atom, [H] | 452 |
| C-O | C=CCC=CC[O] + vinyl radical, [CH]=C | 423 |
| C-C | [CH]=CCC=C + [CH2]OC=C | 416 |
| C-C | allyl radical, [CH2]C=C + [CH]=CCOC=C | 363 |
| C-C | vinyl radical, [CH]=C + [CH2]C=CCOC=C | 360 |
| C-H | C=CCC=C[CH]OC=C + hydrogen atom, [H] | 348 |
| C-H | C=C[CH]C=CCOC=C + hydrogen atom, [H] | 322 |
| C-O | [CH2]C=CCC=C + C=C[O] | 212 |